## Reaction energies (calculated, isolated molecules, 298.15 K, ±0.4 to 0.9 kcal/mol)

reaction: type, ΔH (kcal/mol), Gibbs energy of reaction (kcal/mol), log10 K
N#CCCCc1ccccc1 + O[N+](=O)[O-] (nitric acid) ⇌ N#CCCCc1cccc([N+](=O)[O-])c1 + O (water): nitration of the aromatic ring with nitric acid, -30.5, -28.9, 21.2
N#CCCCc1ccccc1 + ClCl (chlorine) ⇌ N#CCCCc1ccc(Cl)cc1 + Cl (hydrogen chloride): chlorination of the aromatic ring, -29.3, -28.8, 21.1
N#CCCCc1ccccc1 + ClCl (chlorine) ⇌ N#CCCCc1ccccc1Cl + Cl (hydrogen chloride): chlorination of the aromatic ring, -30.1, -29.3, 21.5
N#CCCCc1ccccc1 + ClCl (chlorine) ⇌ N#CC(Cl)CCc1ccccc1 + Cl (hydrogen chloride): chlorination of a saturated carbon, -24.2, -23.6, 17.3
N#CCCF + C (methane) ⇌ C#N (hydrogen cyanide) + CCCF: exchange of groups with methane, 7.7, 7.5, -5.5
N#CCCF + ClCl (chlorine) ⇌ N#CC(Cl)CF + Cl (hydrogen chloride): chlorination of a saturated carbon, -22.1, -21.5, 15.8
N#CCCF + O (water) ⇌ NC(=O)CCF: addition of water to the C≡N bond, -18.8, -7.4, 5.4
N#CCCF + C (methane) ⇌ CC#N (acetonitrile) + CCF: exchange of groups with methane, -0.5, -1.5, 1.1
N#CCCOc1ccccc1 + C (methane) ⇌ C#N (hydrogen cyanide) + CCCOc1ccccc1: exchange of groups with methane, 8.4, 8.0, -5.9
N#CCCOc1ccccc1 + ClCl (chlorine) ⇌ N#CCC(Cl)Oc1ccccc1 + Cl (hydrogen chloride): chlorination of a saturated carbon, -30.2, -29.3, 21.5
N#CCCOc1ccccc1 + ClCl (chlorine) ⇌ N#CCCOc1cccc(Cl)c1 + Cl (hydrogen chloride): chlorination of the aromatic ring, -29.1, -28.7, 21.0
N#CCCOc1ccccc1 + ClCl (chlorine) ⇌ N#CCCOc1ccccc1Cl + Cl (hydrogen chloride): chlorination of the aromatic ring, -27.6, -27.1, 19.9
N#CCCS + ClCl (chlorine) ⇌ N#CCC(S)Cl + Cl (hydrogen chloride): chlorination of a saturated carbon, -26.3, -25.7, 18.8
N#CCCS + C (methane) ⇌ CCC#N + CS (methanethiol): exchange of groups with methane, 2.8, 0.7, -0.5
N#CCCS + ClCl (chlorine) ⇌ N#CC(Cl)CS + Cl (hydrogen chloride): chlorination of a saturated carbon, -24.1, -23.6, 17.3
N#CCCS + C (methane) ⇌ CC#N (acetonitrile) + CCS: exchange of groups with methane, 1.3, 0.0, 0.0
N#CCCc1ccc(F)cc1 + ClCl (chlorine) ⇌ N#CCCc1ccc(F)cc1Cl + Cl (hydrogen chloride): chlorination of the aromatic ring, -29.5, -28.7, 21.0
N#CCCc1ccc(F)cc1 + ClCl (chlorine) ⇌ N#CCC(Cl)c1ccc(F)cc1 + Cl (hydrogen chloride): chlorination of a saturated carbon, -27.9, -27.2, 19.9
N#CCCc1ccc(F)cc1 + O (water) ⇌ NC(=O)CCc1ccc(F)cc1: addition of water to the C≡N bond, -18.1, -6.8, 5.0
N#CCCc1ccc(F)cc1 + O[N+](=O)[O-] (nitric acid) ⇌ N#CCCc1ccc(F)cc1[N+](=O)[O-] + O (water): nitration of the aromatic ring with nitric acid, -27.6, -25.7, 18.8
N#CCCc1ccco1 + ClCl (chlorine) ⇌ N#CCCc1occc1Cl + Cl (hydrogen chloride): chlorination of the aromatic ring, -26.4, -25.9, 19.0
N#CCCc1ccco1 + C (methane) ⇌ CCC#N + Cc1ccco1 (2-methylfuran): exchange of groups with methane, 1.9, 0.0, -0.0
N#CCCc1ccco1 + O[N+](=O)[O-] (nitric acid) ⇌ N#CCCc1ccc([N+](=O)[O-])o1 + O (water): nitration of the aromatic ring with nitric acid, -25.3, -23.5, 17.2
N#CCCc1ccco1 + C (methane) ⇌ CC#N (acetonitrile) + CCc1ccco1 (2-ethylfuran): exchange of groups with methane, 1.6, 0.5, -0.4
N#CCCc1cccs1 + O[N+](=O)[O-] (nitric acid) ⇌ N#CCCc1ccc([N+](=O)[O-])s1 + O (water): nitration of the aromatic ring with nitric acid, -26.2, -24.8, 18.2
N#CCCc1cccs1 + ClCl (chlorine) ⇌ N#CCC(Cl)c1cccs1 + Cl (hydrogen chloride): chlorination of a saturated carbon, -27.5, -26.9, 19.7
N#CCCc1cccs1 + C (methane) ⇌ C#N (hydrogen cyanide) + CCCc1cccs1: exchange of groups with methane, 9.1, 8.7, -6.3
N#CCCc1cccs1 + O[N+](=O)[O-] (nitric acid) ⇌ N#CCCc1cc([N+](=O)[O-])cs1 + O (water): nitration of the aromatic ring with nitric acid, -28.1, -27.1, 19.9
N#Cc1ccc(CCBr)cc1 + O (water) ⇌ NC(=O)c1ccc(CCBr)cc1: addition of water to the C≡N bond, -17.6, -6.2, 4.6
N#Cc1ccc(CCBr)cc1 ⇌ C=Cc1ccc(C#N)cc1 + Br (hydrogen bromide): loss of hydrogen bromide, 14.7, 4.2, -3.0
N#Cc1ccc(CCBr)cc1 + C (methane) ⇌ C#N (hydrogen cyanide) + Cc1ccc(CCBr)cc1: exchange of groups with methane, 8.6, 7.4, -5.4
N#Cc1ccc(CCBr)cc1 + C (methane) ⇌ CBr (bromomethane) + CCc1ccc(C#N)cc1: exchange of groups with methane, 3.7, 2.3, -1.7
N#Cc1ccc(CCC(=O)O)cc1 + ClCl (chlorine) ⇌ N#Cc1ccc(CC(Cl)C(=O)O)cc1 + Cl (hydrogen chloride): chlorination of a saturated carbon, -25.5, -24.9, 18.3
N#Cc1ccc(CCC(=O)O)cc1 + C (methane) ⇌ C#N (hydrogen cyanide) + Cc1ccc(CCC(=O)O)cc1: exchange of groups with methane, 9.5, 8.3, -6.1
N#Cc1ccc(CCC(=O)O)cc1 + O[N+](=O)[O-] (nitric acid) ⇌ N#Cc1ccc(CCC(=O)O)cc1[N+](=O)[O-] + O (water): nitration of the aromatic ring with nitric acid, -24.0, -22.3, 16.4
N#Cc1ccc(CCC(=O)O)cc1 + ClCl (chlorine) ⇌ N#Cc1ccc(C(Cl)CC(=O)O)cc1 + Cl (hydrogen chloride): chlorination of a saturated carbon, -28.0, -27.4, 20.1
N#Cc1ccc(CCCO)cc1 + O (water) ⇌ NC(=O)c1ccc(CCCO)cc1: addition of water to the C≡N bond, -17.2, -5.7, 4.2
N#Cc1ccc(CCCO)cc1 ⇌ C=CCc1ccc(C#N)cc1 + O (water): loss of water, 9.4, -1.9, 1.4
N#Cc1ccc(CCCO)cc1 ⇌ N#Cc1ccc(CCC=O)cc1 + [H][H] (hydrogen): loss of hydrogen from the alcohol, 17.4, 8.7, -6.4
N#Cc1ccc(CCCO)cc1 + ClCl (chlorine) ⇌ N#Cc1ccc(CCC(O)Cl)cc1 + Cl (hydrogen chloride): chlorination of a saturated carbon, -34.2, -33.3, 24.4
N#Cc1ccc(CCN)cc1 + ClCl (chlorine) ⇌ N#Cc1ccc(CCN)c(Cl)c1 + Cl (hydrogen chloride): chlorination of the aromatic ring, -28.6, -27.9, 20.5
N#Cc1ccc(CCN)cc1 + O[N+](=O)[O-] (nitric acid) ⇌ N#Cc1ccc(CCN)c([N+](=O)[O-])c1 + O (water): nitration of the aromatic ring with nitric acid, -26.2, -24.0, 17.6
N#Cc1ccc(CCN)cc1 + C (methane) ⇌ CCN (ethylamine) + Cc1ccc(C#N)cc1: exchange of groups with methane, 3.5, 0.7, -0.5
N#Cc1ccc(CCN)cc1 + ClCl (chlorine) ⇌ N#Cc1ccc(CCN)cc1Cl + Cl (hydrogen chloride): chlorination of the aromatic ring, -27.4, -26.8, 19.6
NC(=O)CCCCO + C (methane) ⇌ CCCC(N)=O + CCO (ethanol): exchange of groups with methane, 5.7, 1.9, -1.4
NC(=O)CCCCO + O (water) ⇌ N (ammonia) + O=C(O)CCCCO: hydrolysis of the C(=O)-N bond, 1.6, 1.9, -1.4
NC(=O)CCCCO ⇌ NC(=O)CCCC=O + [H][H] (hydrogen): loss of hydrogen from the alcohol, 18.6, 9.7, -7.1
NC(=O)CCCCO ⇌ C=CCCC(N)=O + O (water): loss of water, 11.3, -1.4, 1.0